Computed enthalpies of isomers of C6H13NO2 (isolated molecules, 298.15 K, ±0.4 kcal/mol)

| isomer | ΔH relative to the lowest isomer listed (kcal/mol) |
| --- | --- |
| CC(C)OC(=O)CCN | 0.0 |
| CCCNC(=O)CCO | 0.8 |
| CCCC(=O)NCCO | 1.4 |
| CCCC(=O)NCOC | 10.1 |
| CC(C)(C)CC(=O)NO | 30.5 |